**Computed bonds broken and formed (isolated molecules, 298.15 K, bond dissociation enthalpies in kJ/mol, from a machine-learned potential, ±2 kJ/mol)**

CC#CC(O)C(O)COC + OO -> O + CC#CC(O)C(O)C(O)OC
Broken: H-C in CC#CC(O)C(O)COC 407.1, O-O in OO 209.5
Formed: H-O in O 496.4, C-O in CC#CC(O)C(O)C(O)OC 422.2
ΔH = 616.6 - 918.6 = -302.0 kJ/mol

CC(=O)CC(O)C(O)c1ccncc1 + ClCl -> CC(=O)CC(O)C(O)c1ccncc1Cl + Cl
Broken: C-H in CC(=O)CC(O)C(O)c1ccncc1 474.9, Cl-Cl in ClCl 242.0
Formed: C-Cl in CC(=O)CC(O)C(O)c1ccncc1Cl 405.7, H-Cl in Cl 431.1
ΔH = 716.9 - 836.8 = -119.9 kJ/mol